# Reaction enthalpies from bond strengths, computed (gas phase, 298.15 K, bond dissociation enthalpies in kJ/mol, machine-learned potential, ±2 kJ/mol)

c1coc(-c2ccncc2)c1 (2-(4-pyridyl)furan) + Br (hydrogen bromide) → Brc1ccc(-c2ccncc2)o1 + [H][H] (hydrogen); broken C-H in c1coc(-c2ccncc2)c1 (2-(4-pyridyl)furan) 502.3, Br-H in Br (hydrogen bromide) 364.7; formed C-Br in Brc1ccc(-c2ccncc2)o1 360.2, H-H in [H][H] (hydrogen) 435.4; ΔH 867.0 - 795.6 = 71.4 kJ/mol

CC(=O)Oc1coc(Cl)n1 + O (water) → CO (methanol) + O=COc1coc(Cl)n1; broken C-C in CC(=O)Oc1coc(Cl)n1 406.9, O-H in O (water) 496.4; formed C-O in CO (methanol) 384.1, C-H in O=COc1coc(Cl)n1 423.5; ΔH 903.3 - 807.6 = 95.7 kJ/mol

COC1NC1C(=O)O + Br (hydrogen bromide) → O=C(O)C1NC1Br + CO (methanol); broken C-O in COC1NC1C(=O)O 396.1, Br-H in Br (hydrogen bromide) 364.7; formed C-Br in O=C(O)C1NC1Br 308.1, O-H in CO (methanol) 438.1; ΔH 760.8 - 746.2 = 14.6 kJ/mol